Calculated conformers (gas phase, atoms numbered as in the SMILES, hydrogens last, machine-learned potential, ±0.4 kJ/mol)

C#CCSCSC

{"conformer": "1", "shape": "C2-C3-S4-C5 -62°; C3-S4-C5-S6 -63°; S4-C5-S6-C7 -66°", "relative_energy_kj_per_mol": 0.00}
{"conformer": "2", "shape": "C2-C3-S4-C5 -175°; C3-S4-C5-S6 64°; S4-C5-S6-C7 64°", "relative_energy_kj_per_mol": 6.35}
{"conformer": "3", "shape": "C2-C3-S4-C5 59°; C3-S4-C5-S6 68°; S4-C5-S6-C7 -161°", "relative_energy_kj_per_mol": 7.97}
{"conformer": "4", "shape": "C2-C3-S4-C5 95°; C3-S4-C5-S6 -53°; S4-C5-S6-C7 -59°", "relative_energy_kj_per_mol": 9.60}
{"conformer": "5", "shape": "C2-C3-S4-C5 -60°; C3-S4-C5-S6 -171°; S4-C5-S6-C7 73°", "relative_energy_kj_per_mol": 10.27}

C=Cc1cccc(C(F)F)c1Br

{"conformer": "1", "shape": "C1-C2-C3-C4 32°; C6-C7-C8-F9 -16°", "relative_energy_kj_per_mol": 0.00}
{"conformer": "2", "shape": "C1-C2-C3-C4 -32°; C6-C7-C8-F9 119°", "relative_energy_kj_per_mol": 9.13}

CC(=O)[C@@H]1CC[C@@]1(C)B(OCCO)OC(F)(F)F

{"conformer": "1", "shape": "C1-C2-C4-C5 -44°; C6-C7-B9-O10 167°; C7-B9-O10-C11 -1°; B9-O10-C11-C12 -94°; O10-C11-C12-O13 174°; hydrogen bond O13-H···O3 2.12 Å", "relative_energy_kj_per_mol": 0.00}
{"conformer": "2", "shape": "C1-C2-C4-C5 6°; C6-C7-B9-O10 157°; C7-B9-O10-C11 3°; B9-O10-C11-C12 121°; O10-C11-C12-O13 59°", "relative_energy_kj_per_mol": 2.37}
{"conformer": "3", "shape": "C1-C2-C4-C5 -178°; C6-C7-B9-O10 37°; C7-B9-O10-C11 -3°; B9-O10-C11-C12 160°; O10-C11-C12-O13 61°", "relative_energy_kj_per_mol": 4.30}
{"conformer": "4", "shape": "C1-C2-C4-C5 -178°; C6-C7-B9-O10 113°; C7-B9-O10-C11 -1°; B9-O10-C11-C12 -101°; O10-C11-C12-O13 -59°", "relative_energy_kj_per_mol": 11.87}

CC(C)c1cccc(NC(=O)CBr)c1

{"conformer": "1", "shape": "C1-C2-C4-C5 120°; C7-C8-N9-C10 -179°; C8-N9-C10-O11 0°; N9-C10-C12-Br13 0°", "relative_energy_kj_per_mol": 0.00}
{"conformer": "2", "shape": "C1-C2-C4-C5 -61°; C7-C8-N9-C10 -180°; C8-N9-C10-O11 0°; N9-C10-C12-Br13 6°", "relative_energy_kj_per_mol": 1.23}
{"conformer": "3", "shape": "C1-C2-C4-C5 63°; C7-C8-N9-C10 2°; C8-N9-C10-O11 0°; N9-C10-C12-Br13 -1°", "relative_energy_kj_per_mol": 1.39}
{"conformer": "4", "shape": "C1-C2-C4-C5 121°; C7-C8-N9-C10 0°; C8-N9-C10-O11 1°; N9-C10-C12-Br13 2°", "relative_energy_kj_per_mol": 1.49}

O=C(C[SiH3])/N=C/Br

{"conformer": "1", "shape": "O1-C2-C3-Si4 91°; O1-C2-N5-C6 49°", "relative_energy_kj_per_mol": 0.00}
{"conformer": "2", "shape": "O1-C2-C3-Si4 -5°; O1-C2-N5-C6 54°", "relative_energy_kj_per_mol": 5.57}

O=C(C[SiH3])/N=C\Br

{"conformer": "1", "shape": "O1-C2-C3-Si4 98°; O1-C2-N5-C6 88°", "relative_energy_kj_per_mol": 0.00}
{"conformer": "2", "shape": "O1-C2-C3-Si4 23°; O1-C2-N5-C6 -93°", "relative_energy_kj_per_mol": 2.87}